**Tautomers (calculated, gas phase, 298.15 K, machine-learned potential, ±2 kJ/mol)**

tautomer A: tautomer B; ΔH (A to B) (kJ/mol); ΔG (A to B) (kJ/mol)
OC(=CC(O)=C1CCC1)CC1CCC1: O=C(C=C(O)C1CCC1)CC1CCC1; -76.7; -72.7
O=C(CC(=O)C1CCC1)CC1CCC1: O=C(C=C(O)C1CCC1)CC1CCC1; -12.3; -9.9
O=C(CC(O)=C1CCC1)CC1CCC1: O=C(C=C(O)C1CCC1)CC1CCC1; -54.8; -51.4
OC(=CC1CCC1)C=C(O)C1CCC1: O=C(C=C(O)C1CCC1)CC1CCC1; -71.6; -69.4
OCCC=C(O)C=C(O)C1CO1: O=C(C=C(O)C1CO1)CCCO; -52.4; -53.6
OCCC=C(O)CC(O)=C1CO1: O=C(C=C(O)C1CO1)CCCO; -135.3; -133.6
O=C(CCCO)CC(=O)C1CO1: O=C(C=C(O)C1CO1)CCCO; -12.9; -11.2
OCCCC(O)=CC(O)=C1CO1: O=C(C=C(O)C1CO1)CCCO; -118.9; -116.5